Molecules relaxed and distorted: calculated positions (Å); atoms in the order of the SMILES, hydrogens last

OC[C@@H](S)C[SiH3]

Relaxed:
16
positions
O 2.634 -0.597 1.221
C 1.287 -0.938 0.994
C 0.506 0.156 0.279
S 1.290 0.559 -1.318
C -0.969 -0.202 0.135
Si -2.007 1.079 -0.767
H 3.004 -0.343 0.369
H 1.201 -1.868 0.420
H 0.843 -1.107 1.975
H 0.616 1.083 0.846
H 0.949 -0.583 -1.930
H -1.064 -1.163 -0.380
H -1.392 -0.347 1.135
H -3.423 0.891 -0.389
H -1.579 2.433 -0.360
H -1.895 0.947 -2.231

4.151 eV higher:
16
positions
O 2.638 -0.734 1.230
C 1.459 -0.883 1.051
C 0.457 0.076 0.340
S 1.238 0.489 -1.472
C -1.005 -0.172 0.220
Si -2.041 1.139 -0.756
H 3.103 -0.433 0.310
H 1.335 -1.857 0.379
H 0.964 -1.012 2.044
H 0.606 1.140 0.822
H 1.059 -0.546 -1.813
H -1.076 -1.184 -0.530
H -1.511 -0.344 1.062
H -3.342 0.803 -0.402
H -1.530 2.497 -0.416
H -1.873 0.942 -2.075

CCCC(=S)OCC(F)(F)F

3.362 eV higher:
20
positions
C -0.961 0.608 -3.054
C -0.553 -0.254 -1.896
C 0.682 0.610 -1.093
C 1.099 -0.166 0.019
S 2.333 -1.233 -0.024
O 0.265 0.056 0.958
C 0.684 -0.654 2.359
C -0.518 -0.137 3.255
F -0.339 -0.782 4.482
F -1.691 -0.404 2.935
F -0.338 1.229 3.329
H -1.661 0.059 -3.539
H -1.243 1.735 -2.901
H -0.223 0.776 -3.833
H -0.250 -1.189 -2.085
H -1.164 -0.175 -1.102
H 0.388 1.575 -0.848
H 1.660 0.640 -1.846
H 0.544 -1.774 2.234
H 1.530 -0.354 2.606

Relaxed:
20
positions
C -0.957 0.659 -3.067
C -0.484 -0.127 -1.853
C 0.695 0.568 -1.166
C 1.147 -0.201 0.036
S 2.410 -1.226 0.082
O 0.324 0.043 1.067
C 0.573 -0.641 2.280
C -0.499 -0.199 3.244
F -0.311 -0.811 4.417
F -1.719 -0.512 2.810
F -0.468 1.115 3.458
H -1.794 0.163 -3.554
H -1.280 1.660 -2.780
H -0.155 0.764 -3.798
H -0.173 -1.129 -2.154
H -1.300 -0.242 -1.139
H 0.393 1.567 -0.847
H 1.530 0.654 -1.857
H 0.514 -1.720 2.142
H 1.551 -0.384 2.680